Geometry, calculated (gas phase, Å, at the energy minimum):

CC(=O)[C@@H]1C[C@@H](Br)CCN[C@H](NO)C1, C9H17BrN2O2

31
CC(=O)[C@@H]1C[C@@H](Br)CCN[C@H](NO)C1 C9H17BrN2O2
H 2.000 -3.178 -2.092
H -2.903 2.382 0.560
C -1.941 2.016 0.196
N 0.352 1.480 0.931
C 1.456 -2.803 -1.230
C 0.864 0.155 1.239
C -0.047 -0.954 0.731
C -0.997 0.207 -1.432
H -1.012 2.672 1.988
H 0.999 2.152 1.319
H 0.403 -1.900 1.035
H -0.993 -0.888 1.263
C -1.013 1.770 1.375
C -2.206 0.872 -0.772
H -1.299 -0.110 -2.431
O 3.027 0.995 1.325
H 2.158 -2.669 -0.406
C -0.361 -1.018 -0.773
Br -3.431 -0.448 0.047
H 3.733 0.466 1.700
H -1.072 -1.846 -0.866
H -0.244 0.981 -1.565
H -1.496 2.814 -0.407
O 1.360 -0.754 -2.423
H 2.165 0.333 -0.278
H 0.696 -3.516 -0.918
N 2.200 -0.000 0.683
C 0.863 -1.456 -1.567
H -2.835 1.271 -1.563
H -1.408 0.973 2.011
H 0.981 -0.000 2.320

Rotational constants (GHz): 0.736, 0.359, 0.286

CC(=O)[C@@H]1C[C@H](Br)CCN[C@@H](NO)C1, C9H17BrN2O2

31
CC(=O)[C@@H]1C[C@H](Br)CCN[C@@H](NO)C1 C9H17BrN2O2
C -1.293 0.157 0.185
H -0.265 0.901 -2.271
H -1.727 -0.007 2.687
C 0.294 -1.773 -1.697
C 0.523 0.797 -1.521
C -0.445 2.516 -0.065
H 0.694 0.857 0.620
C 0.293 -2.502 -0.350
O -0.689 -1.491 3.395
H -1.772 -1.733 1.118
H -0.711 -1.473 -1.993
H 0.580 -2.163 1.619
H 0.626 -2.490 -2.445
O -1.574 2.907 -0.269
Br 2.122 -0.460 -3.460
C 1.209 -0.550 -1.714
H 1.202 -3.101 -0.294
H 1.260 1.574 -1.731
H 0.861 3.399 1.345
H 2.022 -0.671 -1.003
C -0.082 1.041 -0.126
H 0.378 4.489 0.030
C -0.953 -0.994 1.126
N 0.314 -1.620 0.809
H -2.076 0.762 0.645
C 0.670 3.472 0.273
H -1.738 -0.231 -0.729
H 1.596 3.210 -0.236
H -0.556 -3.199 -0.332
H 0.062 -1.217 3.925
N -0.822 -0.406 2.457

Rotational constants (GHz): 0.638, 0.309, 0.228

CC(=O)[C@@H]1C[C@H](Br)CCN[C@H](NO)C1, C9H17BrN2O2

31
CC(=O)[C@@H]1C[C@H](Br)CCN[C@H](NO)C1 C9H17BrN2O2
O -1.171 2.265 -2.906
N -1.290 0.920 -2.410
H 1.659 -4.104 -1.070
H 0.643 -1.411 2.342
C 0.152 -0.705 1.676
C 0.593 -1.063 0.245
H -1.400 -0.833 -0.535
Br 0.991 0.674 4.041
H -0.919 -0.884 1.798
H 1.560 -0.595 0.038
C -1.118 1.805 0.547
H -0.261 -1.375 -1.730
H -1.381 1.569 2.670
H 0.723 0.741 -2.055
N -0.038 1.721 -0.434
C 0.512 0.709 2.130
H 2.796 -2.932 -0.376
H -1.145 2.134 -3.856
H 1.816 -2.460 -1.754
H -1.802 0.966 0.411
O 0.099 -3.342 0.782
H -2.160 0.942 -1.883
C -0.192 0.716 -1.459
C -0.568 1.767 1.969
H -0.143 2.736 2.233
H 1.429 1.034 1.650
H 0.122 2.613 -0.878
C 1.816 -3.054 -0.841
C 0.771 -2.572 0.134
H -1.717 2.708 0.411
C -0.377 -0.687 -0.891

Rotational constants (GHz): 0.592, 0.313, 0.219

CC(=O)[C@@H]1C[C@@H](C(=O)NC2CC2)[C@@H]2CC[C@]2(Sc2ccccc2)C1, C20H25NO2S

49
CC(=O)[C@@H]1C[C@@H](C(=O)NC2CC2)[C@@H]2CC[C@]2(Sc2ccccc2)C1 C20H25NO2S
H -4.596 4.331 0.083
H -3.014 5.409 -1.486
C -2.770 -4.164 1.293
H 0.976 1.582 -3.236
H -0.632 4.725 -1.502
N -0.556 -3.045 0.958
H 2.291 -0.016 -1.746
C 2.239 0.768 -0.984
C 0.359 -0.981 0.083
C -1.393 -3.851 1.786
H -1.775 -6.023 2.024
C 5.062 -0.350 -0.139
H -1.415 1.915 1.631
H -0.508 2.223 -2.494
C 0.250 1.444 -2.436
H -1.292 -5.517 0.340
C 0.823 1.327 -1.008
C -3.556 4.037 0.076
C -0.386 0.046 -2.255
H 1.705 -1.241 1.761
C -1.331 4.261 -0.821
H 0.887 0.323 1.698
O -1.684 -1.117 1.346
H 3.013 0.959 1.020
H 5.456 0.153 0.745
C -1.766 2.678 0.949
H -3.558 -4.222 2.026
C 1.378 -0.442 1.096
H -3.790 2.581 1.639
C -1.710 -5.231 1.294
H 5.720 -1.168 -0.417
S 0.835 2.814 0.044
C -3.104 3.055 0.952
C -0.738 -1.700 0.845
H 5.023 0.390 -0.937
H 0.322 -3.424 0.646
H -3.047 -3.732 0.345
H -1.090 0.563 -0.251
C 3.684 -0.874 0.171
H -1.273 -3.708 2.852
C -0.188 0.183 -0.727
H 0.869 -1.694 -0.571
H -1.409 -0.072 -2.604
H 2.957 1.538 -1.271
C 2.598 0.163 0.397
O 3.451 -2.064 0.214
H 0.227 -0.750 -2.676
C -2.668 4.642 -0.807
C -0.874 3.274 0.054

Rotational constants (GHz): 0.261, 0.172, 0.117